## Electron affinities of radicals (computed, gas phase, 298.15 K, machine-learned potential, ±0.5 kcal/mol)

radical: anion, electron affinity (kcal/mol)
- C=CC[C](Oc1ccccc1)C(=O)O: C=CC[C-](Oc1ccccc1)C(=O)O, 44.2
- CC#C[C](CN)C(=O)O: CC#C[C-](CN)C(=O)O, 45.2
- CC#CC[C](C(=O)O)C1CO1: CC#CC[C-](C(=O)O)C1CO1, 48.6
- CC#C[C](CS(C)=O)C(=O)O: CC#C[C-](CS(C)=O)C(=O)O, 55.1
- CC#C[C](CS(C)(=O)=O)C(=O)O: CC#C[C-](CS(C)(=O)=O)C(=O)O, 56.6
- CC#CC([CH]S(C)=O)C(=O)O: CC#CC([CH-]S(C)=O)C(=O)O, 57.9
- [CH2]S(=O)CC(C#CC)C(=O)O: [CH2-]S(=O)CC(C#CC)C(=O)O, 60.9
- CC#CC([CH]S(C)(=O)=O)C(=O)O: CC#CC([CH-]S(C)(=O)=O)C(=O)O, 61.8
- C=CCC[C](C(=O)O)c1ccc([N+](=O)[O-])cc1: C=CCC[C-](C(=O)O)c1ccc([N+](=O)[O-])cc1, 65.8
- [CH2]S(=O)(=O)CC(C#CC)C(=O)O: [CH2-]S(=O)(=O)CC(C#CC)C(=O)O, 67.8
- CC#CC(CN)C([O])=O: CC#CC(CN)C(=O)[O-], 85.2
- CC#CCC(C([O])=O)C1CO1: CC#CCC(C(=O)[O-])C1CO1, 85.4
- C=CCC(Oc1ccccc1)C([O])=O: C=CCC(Oc1ccccc1)C(=O)[O-], 90.0
- CC#CC(CS(C)=O)C([O])=O: CC#CC(CS(C)=O)C(=O)[O-], 91.9
- C=CCCC(C([O])=O)c1ccc([N+](=O)[O-])cc1: C=CCCC(C(=O)[O-])c1ccc([N+](=O)[O-])cc1, 93.3
- CC#CC(CS(C)(=O)=O)C([O])=O: CC#CC(CS(C)(=O)=O)C(=O)[O-], 98.4